Bond dissociation enthalpies, computed (isolated molecules, 298.15 K, some bonds left out, from a machine-learned potential, ±0.02 eV):

COc1ccc2ccc([N+](=O)[O-])cc2n1:

{"bond": "C-N", "radicals_formed": "COc1ccc2cc[c]cc2n1 + O=[N+][O-]", "bond_dissociation_enthalpy_ev": 3.177}
{"bond": "C-O", "radicals_formed": "methyl radical, [CH3] + [O]c1ccc2ccc([N+](=O)[O-])cc2n1", "bond_dissociation_enthalpy_ev": 3.340}
{"bond": "C-H", "radicals_formed": "[CH2]Oc1ccc2ccc([N+](=O)[O-])cc2n1 + hydrogen atom, [H]", "bond_dissociation_enthalpy_ev": 4.292}
{"bond": "C-O", "radicals_formed": "methoxy radical, C[O] + O=[N+]([O-])c1ccc2cc[c]nc2c1", "bond_dissociation_enthalpy_ev": 4.605}
{"bond": "C-H", "radicals_formed": "COc1c[c]c2ccc([N+](=O)[O-])cc2n1 + hydrogen atom, [H]", "bond_dissociation_enthalpy_ev": 4.913}
{"bond": "C-H", "radicals_formed": "COc1ccc2[c]cc([N+](=O)[O-])cc2n1 + hydrogen atom, [H]", "bond_dissociation_enthalpy_ev": 4.921}
{"bond": "C-H", "radicals_formed": "COc1[c]cc2ccc([N+](=O)[O-])cc2n1 + hydrogen atom, [H]", "bond_dissociation_enthalpy_ev": 4.980}
{"bond": "C-H", "radicals_formed": "COc1ccc2c[c]c([N+](=O)[O-])cc2n1 + hydrogen atom, [H]", "bond_dissociation_enthalpy_ev": 5.031}
{"bond": "C-H", "radicals_formed": "COc1ccc2ccc([N+](=O)[O-])[c]c2n1 + hydrogen atom, [H]", "bond_dissociation_enthalpy_ev": 5.100}

CSc1nc2ccc(-c3ccccc3)cc2[nH]1:

{"bond": "C-S", "radicals_formed": "methyl radical, [CH3] + [S]c1nc2ccc(-c3ccccc3)cc2[nH]1", "bond_dissociation_enthalpy_ev": 2.902}
{"bond": "C-S", "radicals_formed": "C[S] + [c]1nc2ccc(-c3ccccc3)cc2[nH]1", "bond_dissociation_enthalpy_ev": 4.002}
{"bond": "N-H", "radicals_formed": "CSC1=Nc2ccc(-c3ccccc3)cc2[N]1 + hydrogen atom, [H]", "bond_dissociation_enthalpy_ev": 4.011}
{"bond": "C-H", "radicals_formed": "[CH2]Sc1nc2ccc(-c3ccccc3)cc2[nH]1 + hydrogen atom, [H]", "bond_dissociation_enthalpy_ev": 4.158}
{"bond": "C-H", "radicals_formed": "CSc1nc2ccc(-c3[c]cccc3)cc2[nH]1 + hydrogen atom, [H]", "bond_dissociation_enthalpy_ev": 4.870}
{"bond": "C-H", "radicals_formed": "CSc1nc2ccc(-c3c[c]ccc3)cc2[nH]1 + hydrogen atom, [H]", "bond_dissociation_enthalpy_ev": 4.878}
{"bond": "C-H", "radicals_formed": "CSc1nc2c[c]c(-c3ccccc3)cc2[nH]1 + hydrogen atom, [H]", "bond_dissociation_enthalpy_ev": 4.895}
{"bond": "C-H", "radicals_formed": "CSc1nc2ccc(-c3cc[c]cc3)cc2[nH]1 + hydrogen atom, [H]", "bond_dissociation_enthalpy_ev": 4.898}
{"bond": "C-H", "radicals_formed": "CSc1nc2ccc(-c3ccccc3)[c]c2[nH]1 + hydrogen atom, [H]", "bond_dissociation_enthalpy_ev": 4.924}
{"bond": "C-H", "radicals_formed": "CSc1nc2[c]cc(-c3ccccc3)cc2[nH]1 + hydrogen atom, [H]", "bond_dissociation_enthalpy_ev": 4.962}
{"bond": "C-C", "radicals_formed": "CSc1nc2cc[c]cc2[nH]1 + phenyl radical, [c]1ccccc1", "bond_dissociation_enthalpy_ev": 5.135}

NCc1coc(C(=O)O)n1:

{"bond": "C-N", "radicals_formed": "amino radical, [NH2] + [CH2]c1coc(C(=O)O)n1", "bond_dissociation_enthalpy_ev": 3.259}
{"bond": "C-H", "radicals_formed": "N[CH]c1coc(C(=O)O)n1 + hydrogen atom, [H]", "bond_dissociation_enthalpy_ev": 3.534}
{"bond": "N-H", "radicals_formed": "[NH]Cc1coc(C(=O)O)n1 + hydrogen atom, [H]", "bond_dissociation_enthalpy_ev": 4.397}
{"bond": "C-C", "radicals_formed": "[CH2]N + O=C(O)c1n[c]co1", "bond_dissociation_enthalpy_ev": 4.530}
{"bond": "C-C", "radicals_formed": "NCc1co[c]n1 + O=[C]O", "bond_dissociation_enthalpy_ev": 4.684}
{"bond": "C-O", "radicals_formed": "NCc1coc([C]=O)n1 + hydroxyl radical, [OH]", "bond_dissociation_enthalpy_ev": 4.755}
{"bond": "O-H", "radicals_formed": "NCc1coc(C([O])=O)n1 + hydrogen atom, [H]", "bond_dissociation_enthalpy_ev": 4.829}
{"bond": "C-H", "radicals_formed": "NCc1[c]oc(C(=O)O)n1 + hydrogen atom, [H]", "bond_dissociation_enthalpy_ev": 5.293}

O=C(CO)NCc1ccncc1:

{"bond": "C-H", "radicals_formed": "O=C(CO)N[CH]c1ccncc1 + hydrogen atom, [H]", "bond_dissociation_enthalpy_ev": 3.572}
{"bond": "C-H", "radicals_formed": "O=C([CH]O)NCc1ccncc1 + hydrogen atom, [H]", "bond_dissociation_enthalpy_ev": 3.675}
{"bond": "C-N", "radicals_formed": "[NH]C(=O)CO + [CH2]c1ccncc1", "bond_dissociation_enthalpy_ev": 3.677}
{"bond": "C-C", "radicals_formed": "O=[C]NCc1ccncc1 + [CH2]O", "bond_dissociation_enthalpy_ev": 3.743}
{"bond": "C-O", "radicals_formed": "[CH2]C(=O)NCc1ccncc1 + hydroxyl radical, [OH]", "bond_dissociation_enthalpy_ev": 3.977}
{"bond": "C-C", "radicals_formed": "[CH2]NC(=O)CO + [c]1ccncc1", "bond_dissociation_enthalpy_ev": 4.151}
{"bond": "C-N", "radicals_formed": "O=[C]CO + [NH]Cc1ccncc1", "bond_dissociation_enthalpy_ev": 4.279}
{"bond": "O-H", "radicals_formed": "[O]CC(=O)NCc1ccncc1 + hydrogen atom, [H]", "bond_dissociation_enthalpy_ev": 4.571}
{"bond": "C-H", "radicals_formed": "O=C(CO)NCc1c[c]ncc1 + hydrogen atom, [H]", "bond_dissociation_enthalpy_ev": 4.646}
{"bond": "N-H", "radicals_formed": "O=C(CO)[N]Cc1ccncc1 + hydrogen atom, [H]", "bond_dissociation_enthalpy_ev": 4.690}
{"bond": "C-H", "radicals_formed": "O=C(CO)NCc1[c]cncc1 + hydrogen atom, [H]", "bond_dissociation_enthalpy_ev": 4.902}

O=[N+]([O-])OCF:

{"bond": "N-O", "radicals_formed": "O=[N+][O-] + [O]CF", "bond_dissociation_enthalpy_ev": 1.535}
{"bond": "C-O", "radicals_formed": "[O][N+](=O)[O-] + [CH2]F", "bond_dissociation_enthalpy_ev": 3.768}
{"bond": "C-F", "radicals_formed": "[CH2]O[N+](=O)[O-] + fluorine atom, [F]", "bond_dissociation_enthalpy_ev": 4.986}

COc1cccc(C#CC2CCNC(N)C2C(C)=O)c1:

{"bond": "C-O", "radicals_formed": "methyl radical, [CH3] + CC(=O)C1C(C#Cc2cccc([O])c2)CCNC1N", "bond_dissociation_enthalpy_ev": 2.872}
{"bond": "C-H", "radicals_formed": "COc1cccc(C#C[C]2CCNC(N)C2C(C)=O)c1 + hydrogen atom, [H]", "bond_dissociation_enthalpy_ev": 3.608}
{"bond": "C-N", "radicals_formed": "COc1cccc(C#CC2CCN[CH]C2C(C)=O)c1 + amino radical, [NH2]", "bond_dissociation_enthalpy_ev": 3.640}
{"bond": "C-C", "radicals_formed": "COc1cccc(C#CC2CCNC(N)C2[C]=O)c1 + methyl radical, [CH3]", "bond_dissociation_enthalpy_ev": 3.713}
{"bond": "C-C", "radicals_formed": "COc1cccc(C#CC2[CH]C(N)NCC2)c1 + acetyl radical, C[C]=O", "bond_dissociation_enthalpy_ev": 3.745}
{"bond": "C-H", "radicals_formed": "COc1cccc(C#CC2CCN[C](N)C2C(C)=O)c1 + hydrogen atom, [H]", "bond_dissociation_enthalpy_ev": 3.987}
{"bond": "N-H", "radicals_formed": "COc1cccc(C#CC2CC[N]C(N)C2C(C)=O)c1 + hydrogen atom, [H]", "bond_dissociation_enthalpy_ev": 4.130}
{"bond": "C-H", "radicals_formed": "COc1cccc(C#CC2C[CH]NC(N)C2C(C)=O)c1 + hydrogen atom, [H]", "bond_dissociation_enthalpy_ev": 4.142}
{"bond": "C-H", "radicals_formed": "COc1cccc(C#CC2CCNC(N)[C]2C(C)=O)c1 + hydrogen atom, [H]", "bond_dissociation_enthalpy_ev": 4.149}
{"bond": "C-H", "radicals_formed": "[CH2]C(=O)C1C(C#Cc2cccc(OC)c2)CCNC1N + hydrogen atom, [H]", "bond_dissociation_enthalpy_ev": 4.218}
{"bond": "C-H", "radicals_formed": "[CH2]Oc1cccc(C#CC2CCNC(N)C2C(C)=O)c1 + hydrogen atom, [H]", "bond_dissociation_enthalpy_ev": 4.270}
{"bond": "C-O", "radicals_formed": "methoxy radical, C[O] + CC(=O)C1C(C#Cc2c[c]ccc2)CCNC1N", "bond_dissociation_enthalpy_ev": 4.445}
{"bond": "N-H", "radicals_formed": "COc1cccc(C#CC2CCNC([NH])C2C(C)=O)c1 + hydrogen atom, [H]", "bond_dissociation_enthalpy_ev": 4.449}
{"bond": "C-H", "radicals_formed": "COc1c[c]cc(C#CC2CCNC(N)C2C(C)=O)c1 + hydrogen atom, [H]", "bond_dissociation_enthalpy_ev": 4.923}
{"bond": "C-H", "radicals_formed": "COc1[c]c(C#CC2CCNC(N)C2C(C)=O)ccc1 + hydrogen atom, [H]", "bond_dissociation_enthalpy_ev": 4.960}
{"bond": "C-H", "radicals_formed": "COc1[c]ccc(C#CC2CCNC(N)C2C(C)=O)c1 + hydrogen atom, [H]", "bond_dissociation_enthalpy_ev": 5.013}
{"bond": "C-H", "radicals_formed": "COc1cc[c]c(C#CC2CCNC(N)C2C(C)=O)c1 + hydrogen atom, [H]", "bond_dissociation_enthalpy_ev": 5.028}
{"bond": "C-C", "radicals_formed": "[C]#Cc1cccc(OC)c1 + CC(=O)C1[CH]CCNC1N", "bond_dissociation_enthalpy_ev": 5.236}
{"bond": "C-C", "radicals_formed": "COc1c[c]ccc1 + [C]#CC1CCNC(N)C1C(C)=O", "bond_dissociation_enthalpy_ev": 6.125}

CSN1CCN(C(C)C)CC1:

{"bond": "C-S", "radicals_formed": "methyl radical, [CH3] + CC(C)N1CCN([S])CC1", "bond_dissociation_enthalpy_ev": 2.515}
{"bond": "N-S", "radicals_formed": "C[S] + CC(C)N1CC[N]CC1", "bond_dissociation_enthalpy_ev": 2.711}
{"bond": "C-N", "radicals_formed": "CSN1CC[N]CC1 + isopropyl radical, C[CH]C", "bond_dissociation_enthalpy_ev": 3.435}
{"bond": "C-C", "radicals_formed": "C[CH]N1CCN(SC)CC1 + methyl radical, [CH3]", "bond_dissociation_enthalpy_ev": 3.525}
{"bond": "C-H", "radicals_formed": "CSN1C[CH]N(C(C)C)CC1 + hydrogen atom, [H]", "bond_dissociation_enthalpy_ev": 4.007}
{"bond": "C-H", "radicals_formed": "CSN1CCN([C](C)C)CC1 + hydrogen atom, [H]", "bond_dissociation_enthalpy_ev": 4.048}
{"bond": "C-H", "radicals_formed": "[CH2]SN1CCN(C(C)C)CC1 + hydrogen atom, [H]", "bond_dissociation_enthalpy_ev": 4.081}
{"bond": "C-H", "radicals_formed": "CSN1[CH]CN(C(C)C)CC1 + hydrogen atom, [H]", "bond_dissociation_enthalpy_ev": 4.083}
{"bond": "C-H", "radicals_formed": "[CH2]C(C)N1CCN(SC)CC1 + hydrogen atom, [H]", "bond_dissociation_enthalpy_ev": 4.396}

C=CCC(=O)CC(C)(C)C:

{"bond": "C-C", "radicals_formed": "allyl radical, [CH2]C=C + CC(C)(C)C[C]=O", "bond_dissociation_enthalpy_ev": 2.933}
{"bond": "C-C", "radicals_formed": "[CH2]C(=O)CC=C + tert-butyl radical, C[C](C)C", "bond_dissociation_enthalpy_ev": 3.492}
{"bond": "C-H", "radicals_formed": "C=C[CH]C(=O)CC(C)(C)C + hydrogen atom, [H]", "bond_dissociation_enthalpy_ev": 3.527}
{"bond": "C-C", "radicals_formed": "C=CC[C]=O + [CH2]C(C)(C)C", "bond_dissociation_enthalpy_ev": 3.621}
{"bond": "C-C", "radicals_formed": "C=CCC(=O)C[C](C)C + methyl radical, [CH3]", "bond_dissociation_enthalpy_ev": 3.735}
{"bond": "C-H", "radicals_formed": "C=CCC(=O)[CH]C(C)(C)C + hydrogen atom, [H]", "bond_dissociation_enthalpy_ev": 4.005}
{"bond": "C-C", "radicals_formed": "vinyl radical, [CH]=C + [CH2]C(=O)CC(C)(C)C", "bond_dissociation_enthalpy_ev": 4.085}
{"bond": "C-H", "radicals_formed": "[CH2]C(C)(C)CC(=O)CC=C + hydrogen atom, [H]", "bond_dissociation_enthalpy_ev": 4.449}
{"bond": "C-H", "radicals_formed": "C=[C]CC(=O)CC(C)(C)C + hydrogen atom, [H]", "bond_dissociation_enthalpy_ev": 4.676}
{"bond": "C-H", "radicals_formed": "[CH]=CCC(=O)CC(C)(C)C + hydrogen atom, [H]", "bond_dissociation_enthalpy_ev": 4.819}